# Enthalpies of isomers (computed, isolated molecules, 298.15 K, ±1.4 kJ/mol)

## C18H19BrO3

{"isomer": "CC(=O)c1cccc2cc(Br)c(O/C(=C\\O)C(C)(C)C)cc12", "enthalpy_above_the_lowest_of_these_kj_per_mol": 0.0}
{"isomer": "CC(=O)c1cccc2cc(Br)c(O/C(=C/O)C(C)(C)C)cc12", "enthalpy_above_the_lowest_of_these_kj_per_mol": 25.7}

## C17H23N3O4

{"isomer": "COc1ccc2c(c1NC(C)=O)C[C@H]1N(C(C)=O)CO[C@@]21N(C)C", "enthalpy_above_the_lowest_of_these_kj_per_mol": 0.0}
{"isomer": "COc1ccc2c(c1NC(C)=O)C[C@H]1N(C(C)=O)CO[C@]21N(C)C", "enthalpy_above_the_lowest_of_these_kj_per_mol": 96.6}